**Enthalpies of isomers of C8H9N3O2S2, calculated (isolated molecules, 298.15 K, ±0.03 eV)**

| isomer | relative enthalpy (eV) |
| --- | --- |
| CC(C)(/C=N/O)c1c(SC#N)noc1S | 2.584 |
| O=C(Nc1ccns1)[C@@H]1O[C@H]2CN[C@H]2S1 | 0.000 |